## Conformers, calculated (isolated molecules, atoms numbered as in the SMILES, hydrogens last, from a machine-learned potential, ±0.1 kcal/mol)

### C=C[C@@H](CC#N)OC/C=C/CC(=O)O

| conformer | shape | ΔE (kcal/mol) |
| --- | --- | --- |
| 1 | C1-C2-C3-C4 117°; C2-C3-C4-C5 56°; C2-C3-O7-C8 63°; C3-O7-C8-C9 65°; O7-C8-C9-C10 -115° | 0.00 |
| 2 | C1-C2-C3-C4 116°; C2-C3-C4-C5 -178°; C2-C3-O7-C8 116°; C3-O7-C8-C9 -66°; O7-C8-C9-C10 117° | 1.21 |
| 3 | C1-C2-C3-C4 115°; C2-C3-C4-C5 -65°; C2-C3-O7-C8 70°; C3-O7-C8-C9 -178°; O7-C8-C9-C10 -121° | 2.03 |
| 4 | C1-C2-C3-C4 120°; C2-C3-C4-C5 -175°; C2-C3-O7-C8 75°; C3-O7-C8-C9 176°; O7-C8-C9-C10 128° | 2.05 |
| 5 | C1-C2-C3-C4 116°; C2-C3-C4-C5 -64°; C2-C3-O7-C8 70°; C3-O7-C8-C9 -177°; O7-C8-C9-C10 -123° | 2.10 |

### CC(=O)Nc1cccc(Sc2nnn(C(=O)O)n2)n1

| conformer | shape | ΔE (kcal/mol) |
| --- | --- | --- |
| 1 | C1-C2-N4-C5 178°; C2-N4-C5-C6 2°; C8-C9-S10-C11 -161°; C9-S10-C11-N12 64°; N13-N14-C15-O16 180°; hydrogen bond O17-H···N13 2.02 Å | 0.00 |
| 2 | C1-C2-N4-C5 179°; C2-N4-C5-C6 2°; C8-C9-S10-C11 -133°; C9-S10-C11-N12 -155°; N13-N14-C15-O16 -2°; hydrogen bond O17-H···N18 2.01 Å | 0.34 |
| 3 | C1-C2-N4-C5 -179°; C2-N4-C5-C6 0°; C8-C9-S10-C11 -129°; C9-S10-C11-N12 -162°; N13-N14-C15-O16 178°; hydrogen bond O17-H···N13 2.03 Å | 0.41 |
| 4 | C1-C2-N4-C5 177°; C2-N4-C5-C6 1°; C8-C9-S10-C11 158°; C9-S10-C11-N12 -62°; N13-N14-C15-O16 -178° | 1.18 |

### O=C(NCC1CC1)c1ccccc1

| conformer | shape | ΔE (kcal/mol) |
| --- | --- | --- |
| 1 | O1-C2-N3-C4 6°; C2-N3-C4-C5 93°; N3-C4-C5-C6 -148°; O1-C2-C8-C9 -23° | 0.00 |
| 2 | O1-C2-N3-C4 -8°; C2-N3-C4-C5 -81°; N3-C4-C5-C6 -151°; O1-C2-C8-C9 21° | 0.01 |
| 3 | O1-C2-N3-C4 -5°; C2-N3-C4-C5 171°; N3-C4-C5-C6 79°; O1-C2-C8-C9 22° | 0.02 |
| 4 | O1-C2-N3-C4 1°; C2-N3-C4-C5 96°; N3-C4-C5-C6 -148°; O1-C2-C8-C9 -156° | 0.11 |
| 5 | O1-C2-N3-C4 1°; C2-N3-C4-C5 96°; N3-C4-C5-C6 34°; O1-C2-C8-C9 -23° | 0.86 |

### Cc1[nH]ncc1[C@@H](O)C(F)F

| conformer | shape | ΔE (kcal/mol) |
| --- | --- | --- |
| 1 | C5-C6-C7-O8 -25°; C6-C7-O8-H18 179°; C6-C7-C9-F10 66° | 0.00 |
| 2 | C5-C6-C7-O8 -107°; C6-C7-O8-H18 50°; C6-C7-C9-F10 -61° | 1.13 |
| 3 | C5-C6-C7-O8 -41°; C6-C7-O8-H18 -36°; C6-C7-C9-F10 -51° | 1.41 |
| 4 | C5-C6-C7-O8 140°; C6-C7-O8-H18 -51°; C6-C7-C9-F10 -53° | 1.42 |
| 5 | C5-C6-C7-O8 117°; C6-C7-O8-H18 44°; C6-C7-C9-F10 -61° | 2.46 |